Enthalpies of isomers (computed, isolated molecules, 298.15 K, ±0.4 kcal/mol)

**C13H14F3NO**

| isomer | relative enthalpy (kcal/mol) |
| --- | --- |
| NC[C@H]1CC[C@@H](c2ccc(C(F)(F)F)cc2)C1=O | 0.5 |
| NC[C@H]1CC[C@H](c2ccc(C(F)(F)F)cc2)C1=O | 0.0 |

**C11H10O**

| isomer | relative enthalpy (kcal/mol) |
| --- | --- |
| C#CCO/C=C/c1ccccc1 | 1.7 |
| C#CC/C=C\Oc1ccccc1 | 0.0 |